Geometry (calculated, isolated molecules, Å, at the energy minimum)

24
C9H13NO
H 0.252 -2.464 -1.018
H 0.362 -1.829 2.510
H -1.264 -2.066 0.723
N 0.759 3.167 -0.092
H 1.452 -2.102 0.215
C -1.204 -0.046 -0.089
H 1.316 0.353 3.167
O -0.739 -0.060 2.813
H 1.520 -0.626 -2.022
C -0.425 0.176 -1.396
H -2.262 -0.219 -0.278
H -1.147 0.835 0.552
C -0.001 -0.952 1.981
C -0.401 1.631 -1.869
C 0.603 -1.692 -0.332
H -1.414 1.996 -2.039
H 0.141 1.722 -2.811
C 0.241 2.510 -0.890
H 0.595 1.167 1.692
H 1.532 0.253 -0.492
C -0.543 -1.255 0.605
C 0.571 0.333 2.382
H -0.895 -0.404 -2.195
C 0.949 -0.429 -1.115

Structure: N#CC[C@H]1CC[C@@H]([C@H]2CO2)C1